# Enthalpies of homolysis (calculated, gas phase, 298.15 K, some bonds left out, machine-learned potential, ±0.02 eV)

## O=C(O)CCN=C=S

| bond | radicals formed | enthalpy of homolysis (eV) |
| --- | --- | --- |
| C-O | O=[C]CCN=C=S + hydroxyl radical, [OH] | 4.777 |
| C-C | O=[C]O + [CH2]CN=C=S | 4.037 |
| C-C | [CH2]C(=O)O + [CH2]N=C=S | 3.311 |
| C-N | [CH2]CC(=O)O + [N]=C=S | 3.175 |
| O-H | [O]C(=O)CCN=C=S + hydrogen atom, [H] | 4.817 |
| C-H | O=C(O)[CH]CN=C=S + hydrogen atom, [H] | 4.163 |
| C-H | O=C(O)C[CH]N=C=S + hydrogen atom, [H] | 3.907 |

## NC(O)Cc1ncno1

| bond | radicals formed | enthalpy of homolysis (eV) |
| --- | --- | --- |
| C-N | amino radical, [NH2] + O[CH]Cc1ncno1 | 3.855 |
| C-O | N[CH]Cc1ncno1 + hydroxyl radical, [OH] | 4.123 |
| C-C | N[CH]O + [CH2]c1ncno1 | 3.483 |
| C-C | [CH2]C(N)O + [c]1ncno1 | 5.073 |
| N-H | [NH]C(O)Cc1ncno1 + hydrogen atom, [H] | 4.462 |
| C-H | N[C](O)Cc1ncno1 + hydrogen atom, [H] | 4.096 |
| O-H | NC([O])Cc1ncno1 + hydrogen atom, [H] | 4.680 |
| C-H | NC(O)[CH]c1ncno1 + hydrogen atom, [H] | 4.047 |
| C-H | NC(O)Cc1n[c]no1 + hydrogen atom, [H] | 5.166 |

## NCc1cocc1Cl

| bond | radicals formed | enthalpy of homolysis (eV) |
| --- | --- | --- |
| C-N | amino radical, [NH2] + [CH2]c1cocc1Cl | 3.235 |
| C-C | [CH2]N + Clc1[c]coc1 | 4.549 |
| C-Cl | NCc1[c]coc1 + chlorine atom, [Cl] | 4.409 |
| N-H | [NH]Cc1cocc1Cl + hydrogen atom, [H] | 4.385 |
| C-H | N[CH]c1cocc1Cl + hydrogen atom, [H] | 3.649 |
| C-H | NCc1[c]occ1Cl + hydrogen atom, [H] | 5.200 |
| C-H | NCc1co[c]c1Cl + hydrogen atom, [H] | 5.259 |

## N#CCCC=C=O

| bond | radicals formed | enthalpy of homolysis (eV) |
| --- | --- | --- |
| C-C | [C]#N + [CH2]CC=C=O | 5.249 |
| C-C | [CH2]C#N + [CH2]C=C=O | 3.106 |
| C-C | [CH2]CC#N + [CH]=C=O | 4.028 |
| C-H | N#C[CH]CC=C=O + hydrogen atom, [H] | 4.070 |
| C-H | N#CC[CH]C=C=O + hydrogen atom, [H] | 3.910 |
| C-H | N#CCC[C]=C=O + hydrogen atom, [H] | 4.446 |

## Oc1ccc(Cl)o1

| bond | radicals formed | enthalpy of homolysis (eV) |
| --- | --- | --- |
| C-O | hydroxyl radical, [OH] + Clc1cc[c]o1 | 5.118 |
| O-H | [O]c1ccc(Cl)o1 + hydrogen atom, [H] | 2.837 |
| C-H | Oc1c[c]c(Cl)o1 + hydrogen atom, [H] | 5.245 |

## CC(C#N)C=O

| bond | radicals formed | enthalpy of homolysis (eV) |
| --- | --- | --- |
| C-C | methyl radical, [CH3] + N#C[CH]C=O | 3.386 |
| C-C | C[CH]C=O + [C]#N | 4.628 |
| C-C | C[CH]C#N + formyl radical, [CH]=O | 3.125 |
| C-H | [CH2]C(C#N)C=O + hydrogen atom, [H] | 4.483 |
| C-H | C[C](C#N)C=O + hydrogen atom, [H] | 3.628 |
| C-H | CC([C]=O)C#N + hydrogen atom, [H] | 3.955 |

## OCCC1CCC1F

| bond | radicals formed | enthalpy of homolysis (eV) |
| --- | --- | --- |
| C-O | hydroxyl radical, [OH] + [CH2]CC1CCC1F | 4.147 |
| C-C | [CH2]O + [CH2]C1CCC1F | 3.782 |
| C-C | [CH2]CO + FC1[CH]CC1 | 4.047 |
| C-F | OCCC1[CH]CC1 + fluorine atom, [F] | 5.164 |
| O-H | [O]CCC1CCC1F + hydrogen atom, [H] | 4.619 |
| C-H | O[CH]CC1CCC1F + hydrogen atom, [H] | 4.134 |
| C-H | OC[CH]C1CCC1F + hydrogen atom, [H] | 4.329 |
| C-H | OCC[C]1CCC1F + hydrogen atom, [H] | 4.281 |
| C-H | OCCC1[CH]CC1F + hydrogen atom, [H] | 4.402 |
| C-H | OCCC1C[CH]C1F + hydrogen atom, [H] | 4.423 |
| C-H | OCCC1CC[C]1F + hydrogen atom, [H] | 4.376 |

## CC1CCCCC1Cl

| bond | radicals formed | enthalpy of homolysis (eV) |
| --- | --- | --- |
| C-C | methyl radical, [CH3] + ClC1[CH]CCCC1 | 3.833 |
| C-Cl | CC1[CH]CCCC1 + chlorine atom, [Cl] | 3.745 |
| C-H | [CH2]C1CCCCC1Cl + hydrogen atom, [H] | 4.420 |
| C-H | C[C]1CCCCC1Cl + hydrogen atom, [H] | 4.134 |
| C-H | CC1[CH]CCCC1Cl + hydrogen atom, [H] | 4.299 |
| C-H | CC1C[CH]CCC1Cl + hydrogen atom, [H] | 4.304 |
| C-H | CC1CC[CH]CC1Cl + hydrogen atom, [H] | 4.299 |
| C-H | CC1CCC[CH]C1Cl + hydrogen atom, [H] | 4.273 |
| C-H | CC1CCCC[C]1Cl + hydrogen atom, [H] | 4.210 |